Enthalpies of isomers of C11H16N2O4 (computed, isolated molecules, 298.15 K, ±3 kJ/mol)

| isomer | ΔH relative to the lowest isomer listed (kJ/mol) |
| --- | --- |
| C[C@@](O)(CCO)c1cc(C(=O)CO)cnc1N | 0.0 |
| COC(=O)CC(C)(C)c1onc(C)c1C(N)=O | 29.9 |
| CC(C)(C)[C@@]1(O)CC[C@@H]1OC(=O)c1ncno1 | 181.5 |
| CCOc1cc(NO)c(NC)c(C(=O)OC)c1 | 187.8 |
| CC(C)(CC(=O)O[C@@H]1C[C@H]1CO)c1cnno1 | 240.2 |